# Enthalpies of isomers, calculated (isolated molecules, 298.15 K)

## C4H9FS (±1.2 kJ/mol)

isomer	relative enthalpy (kJ/mol)
CC(C)(F)CS	0
C[C@H](F)CCS	18
CC(C)(S)CF	19
CSC[C@H](C)F	29
C[C@H](S)CCF	30
C[C@H](CF)CS	32
FCCCCS	38
CS[C@H](C)CF	40

## C10H19NO2 (±1 kJ/mol)

isomer	relative enthalpy (kJ/mol)
CN(C)[C@H]1C[C@@H](C(C)(C)C)OC1=O	0
CN(C)[C@H]1C[C@H](C(C)(C)C)OC1=O	4

## C12H20O (±1 kJ/mol)

isomer	relative enthalpy (kJ/mol)
C=C[C@H](COC)C[C@@H](C=C)C(=C)C	0
C=C[C@H](COC)C[C@H](C=C)C(=C)C	3

## C15H12F2N4 (±4 kJ/mol)

isomer	relative enthalpy (kJ/mol)
CN(c1cncc(C(F)F)c1)c1cccc2cncnc12	0
FC(F)c1cncnc1C[C@H]1C[C@H]1C#Cc1ccnnc1	309